**Electron affinities of radicals (computed, gas phase, 298.15 K, machine-learned potential, ±2 kJ/mol)**

radical: anion; electron affinity (kJ/mol)
O=S(=O)([N]CCO)c1cccc(Br)c1: O=S(=O)([N-]CCO)c1cccc(Br)c1; 345
Fc1cccc(C=CC[S])c1: Fc1cccc(C=CC[S-])c1; 232
[O]C(CC(F)F)C(O)C1CC1: [O-]C(CC(F)F)C(O)C1CC1; 299
[O]C(C(O)CC(F)F)C1CC1: [O-]C(C(O)CC(F)F)C1CC1; 288
COC([NH])C(=O)NCC(=O)O: COC([NH-])C(=O)NCC(=O)O; 229
COC(N)C(=O)[N]CC(=O)O: COC(N)C(=O)[N-]CC(=O)O; 376
COC(N)C(=O)N[CH]C(=O)O: COC(N)C(=O)N[CH-]C(=O)O; 168
COC(N)C(=O)NCC([O])=O: COC(N)C(=O)NCC(=O)[O-]; 387
[CH2]C(=O)OCCC#N: [CH2-]C(=O)OCCC#N; 215
CN1CC(c2ccccc2)[CH]C1=O: CN1CC(c2ccccc2)[CH-]C1=O; 166
[O]N=Cn1cnnn1: [O-]N=Cn1cnnn1; 278
[O]Cc1ccncc1C=O: O=Cc1cnccc1C[O-]; 254
COC(=O)[C]1CCCNN(C(F)F)C1: COC(=O)[C-]1CCCNN(C(F)F)C1; 179
COC(=O)C1CCC[N]N(C(F)F)C1: COC(=O)C1CCC[N-]N(C(F)F)C1; 106